**Binding of pairs of molecules (computed, gas phase, best geometry found, against the relaxed molecules far apart, from a machine-learned potential, ±0.1 kcal/mol)**

pair,binding energy (kcal/mol)
C[S@@](=O)CCF with ClC(Cl)Cl,3.4
C/N=C(/C)CF with CBr,4.9
COC=O with CS(C)(=O)=O,6.7
FC=C=CCCl with Oc1ccccc1,7.2